**Cup cut from lithium fluoride, Li28F28, heated, 1.5 ps at each temperature, calculated**

temperature (K),bonds left from before heating,pieces,outcome
300,97%,1,holds its shape
700,94%,1,holds its shape
1100,66%,1,loses its order
1600,46%,1,loses its order
2200,24%,1,loses its order

* * *

**House cut from different solids and heated, 1.5 ps at each temperature**

cut from           atoms       300 K            700 K            1100 K           1600 K           2200 K
silicon            H42Si46     holds its shape  holds its shape  holds its shape  holds its shape  holds its shape
gold               Au32        holds its shape  bends but holds  rearranges       rearranges       loses its order
lithium fluoride   Li20F20     bends but holds  rearranges       rearranges       loses its order  loses its order
zinc oxide         Zn13O13     bends but holds  bends but holds  bends but holds  bends but holds  loses its order and sheds a piece
germanium          Ge43H38     holds its shape  holds its shape  holds its shape  holds its shape  loses a piece
copper             Cu44        holds its shape  holds its shape  holds its shape  loses its order  loses its order
silicon carbide    C17H32Si18  holds its shape  holds its shape  holds its shape  holds its shape  holds its shape
potassium bromide  K21Br21     holds its shape  holds its shape  rearranges       loses its order  loses its order and sheds a piece
silver             Ag48        holds its shape  holds its shape  bends but holds  rearranges       loses its order
table salt         Na22Cl22    holds its shape  holds its shape  bends but holds  loses its order  loses its order
gallium nitride    Ga11N11     bends but holds  bends but holds  bends but holds  loses a piece    loses a piece
zinc sulfide       Zn12S12     bends but holds  bends but holds  bends but holds  bends but holds  loses its order
calcium oxide      Ca19O19     holds its shape  holds its shape  holds its shape  holds its shape  bends but holds
magnesium oxide    Mg28O28     bends but holds  bends but holds  bends but holds  bends but holds  bends but holds